**Electron affinities of radicals, computed (isolated molecules, 298.15 K, from a machine-learned potential, ±2 kJ/mol)**

{"radical": "N#CCC(O)C(=O)[CH]O", "anion": "N#CCC(O)C(=O)[CH-]O", "electron_affinity_kj_per_mol": 220.0}
{"radical": "N#CC[C](O)C(=O)CO", "anion": "N#CC[C-](O)C(=O)CO", "electron_affinity_kj_per_mol": 221.1}
{"radical": "N#C[CH]C(O)C(=O)CO", "anion": "N#C[CH-]C(O)C(=O)CO", "electron_affinity_kj_per_mol": 234.2}
{"radical": "N#CCC([O])C(=O)CO", "anion": "N#CCC([O-])C(=O)CO", "electron_affinity_kj_per_mol": 318.5}